Reaction enthalpies from bond strengths (calculated, gas phase, 298.15 K, bond dissociation enthalpies in kJ/mol, machine-learned potential, ±2 kJ/mol)

C#CC1CCN(F)C(=O)C1 + chlorine, ClCl -> O=C1CC(Cl)CCN1F + chloroacetylene, C#CCl: ΔH -52.6 kJ/mol
  broken: C-C in C#CC1CCN(F)C(=O)C1 515.9, Cl-Cl in chlorine, ClCl 242.0
  formed: C-Cl in O=C1CC(Cl)CCN1F 351.9, C-Cl in chloroacetylene, C#CCl 458.6